## Conformers of CN(CNO)[C@@H]1C[C@@H](O)[C@H](N)CO1 (calculated, isolated molecules, atoms numbered as in the SMILES, hydrogens last, machine-learned potential, ±0.4 kJ/mol)

conformer	shape	ΔE (kJ/mol)
1	C1-N2-C3-N4 -64°; N2-C3-N4-O5 -178°; C3-N4-O5-H20 120°; C1-N2-C6-C7 -49°; C7-C8-O9-H25 163°; N2 on C6 axial; O9 on C8 equatorial; N11 on C10 equatorial	0.0
2	C1-N2-C3-N4 78°; N2-C3-N4-O5 52°; C3-N4-O5-H20 -41°; C1-N2-C6-C7 -54°; C7-C8-O9-H25 -72°; N2 on C6 axial; O9 on C8 equatorial; N11 on C10 equatorial; hydrogen bond O5-H···N2 2.16 Å	7.4
3	C1-N2-C3-N4 -49°; N2-C3-N4-O5 -83°; C3-N4-O5-H20 132°; C1-N2-C6-C7 -47°; C7-C8-O9-H25 53°; N2 on C6 axial; O9 on C8 equatorial; N11 on C10 equatorial	8.0
4	C1-N2-C3-N4 -98°; N2-C3-N4-O5 67°; C3-N4-O5-H20 -94°; C1-N2-C6-C7 -172°; C7-C8-O9-H25 169°; hydrogen bond O5-H···O13 1.98 Å	12.6
5	C1-N2-C3-N4 142°; N2-C3-N4-O5 -54°; C3-N4-O5-H20 48°; C1-N2-C6-C7 -58°; C7-C8-O9-H25 162°; hydrogen bond N4-H···O13 2.23 Å; hydrogen bond O5-H···N2 2.20 Å; hydrogen bond O9-H···N11 2.21 Å	15.4